Conformers (computed, isolated molecules, atoms numbered as in the SMILES, hydrogens last, ±0.1 kcal/mol)

NC[C@H]1C(=O)N[C@H]1[C@H]1CO1

conformer,shape,ΔE (kcal/mol)
1,H11-N1-C2-C3 -175°; N1-C2-C3-C4 -37°; N6-C7-C8-C9 -157°,0.00
2,H11-N1-C2-C3 65°; N1-C2-C3-C4 69°; N6-C7-C8-C9 -156°,0.88
3,H11-N1-C2-C3 -71°; N1-C2-C3-C4 -172°; N6-C7-C8-C9 -31°,1.04
4,H11-N1-C2-C3 176°; N1-C2-C3-C4 -174°; N6-C7-C8-C9 -157°,1.07

NC[C@H]1C(=O)N[C@H]1[C@@H]1CO1

conformer,shape,ΔE (kcal/mol)
1,H11-N1-C2-C3 -67°; N1-C2-C3-C4 -171°; N6-C7-C8-C9 22°,0.00
2,H11-N1-C2-C3 -59°; N1-C2-C3-C4 73°; N6-C7-C8-C9 22°,0.26
3,H11-N1-C2-C3 68°; N1-C2-C3-C4 -178°; N6-C7-C8-C9 -108°; hydrogen bond N1-H···O10 2.27 Å,0.39
4,H11-N1-C2-C3 -176°; N1-C2-C3-C4 -34°; N6-C7-C8-C9 19°,0.48
5,H11-N1-C2-C3 -59°; N1-C2-C3-C4 75°; N6-C7-C8-C9 -108°,0.88

NC[C@H]1C(=O)N[C@@H]1[C@H]1CO1

conformer,shape,ΔE (kcal/mol)
1,H11-N1-C2-C3 -166°; N1-C2-C3-C4 -45°; N6-C7-C8-C9 106°,0.00
2,H11-N1-C2-C3 -71°; N1-C2-C3-C4 -168°; N6-C7-C8-C9 -25°,0.57
3,H11-N1-C2-C3 65°; N1-C2-C3-C4 68°; N6-C7-C8-C9 -23°,0.60
4,H11-N1-C2-C3 61°; N1-C2-C3-C4 -44°; N6-C7-C8-C9 -24°,0.94
5,H11-N1-C2-C3 -51°; N1-C2-C3-C4 68°; N6-C7-C8-C9 105°,1.16

N#C/C=N/Cc1ccc(F)cc1

conformer,shape,ΔE (kcal/mol)
1,C3-N4-C5-C6 -124°; N4-C5-C6-C7 -42°,0.00
2,C3-N4-C5-C6 -180°; N4-C5-C6-C7 -89°,2.54

FC(F)(F)NCc1n[nH]c(C(F)(F)F)n1

conformer,shape,ΔE (kcal/mol)
1,F1-C2-N5-C6 -176°; C2-N5-C6-C7 77°; N5-C6-C7-N8 -134°; N9-C10-C11-F12 122°,0.00
2,F1-C2-N5-C6 -58°; C2-N5-C6-C7 173°; N5-C6-C7-N8 135°; N9-C10-C11-F12 -124°,0.09
3,F1-C2-N5-C6 -178°; C2-N5-C6-C7 165°; N5-C6-C7-N8 -17°; N9-C10-C11-F12 -3°,0.60
4,F1-C2-N5-C6 -51°; C2-N5-C6-C7 88°; N5-C6-C7-N8 23°; N9-C10-C11-F12 -114°,0.76
5,F1-C2-N5-C6 64°; C2-N5-C6-C7 -82°; N5-C6-C7-N8 119°; N9-C10-C11-F12 -120°,2.35

C1C[C@H](C2CC2)N=N1

conformer,shape,ΔE (kcal/mol)
1,C2-C3-C4-C5 -154°,0.00
2,C2-C3-C4-C5 89°,0.11
3,C2-C3-C4-C5 -150°,0.29
4,C2-C3-C4-C5 -40°,0.74